Bond dissociation enthalpies (calculated, gas phase, 298.15 K, from a machine-learned potential, ±0.5 kcal/mol)

CSCOC(=O)NCN:

bond	radicals formed	bond dissociation enthalpy (kcal/mol)
C-S	C[S] + [CH2]OC(=O)NCN	71.2
C-S	[CH3] + NCNC(=O)OC[S]	72.6
C-O	[CH2]SC + NCNC([O])=O	80.7
C-N	[CH2]NC(=O)OCSC + [NH2]	82.7
C-H	CSCOC(=O)N[CH]N + [H]	91.8
C-N	CSCOC([NH])=O + [CH2]N	92.2
C-H	CS[CH]OC(=O)NCN + [H]	93.8
C-H	[CH2]SCOC(=O)NCN + [H]	95.0
C-O	CSC[O] + NCN[C]=O	96.0
C-N	CSCO[C]=O + [NH]CN	101.3
N-H	CSCOC(=O)NC[NH] + [H]	101.9
N-H	CSCOC(=O)[N]CN + [H]	108.7

CC(C)c1cccc(Cl)n1:

bond	radicals formed	bond dissociation enthalpy (kcal/mol)
C-C	[CH3] + C[CH]c1cccc(Cl)n1	76.9
C-H	C[C](C)c1cccc(Cl)n1 + [H]	86.1
C-Cl	CC(C)c1ccc[c]n1 + [Cl]	92.9
C-C	C[CH]C + Clc1ccc[c]n1	99.5
C-H	[CH2]C(C)c1cccc(Cl)n1 + [H]	102.3
C-H	CC(C)c1c[c]cc(Cl)n1 + [H]	112.3
C-H	CC(C)c1[c]ccc(Cl)n1 + [H]	113.9
C-H	CC(C)c1cc[c]c(Cl)n1 + [H]	114.8

N#CCC(O)CC#N:

bond	radicals formed	bond dissociation enthalpy (kcal/mol)
C-C	[CH2]C#N + N#CC[CH]O	80.7
C-H	N#C[CH]C(O)CC#N + [H]	96.0
C-H	N#CC[C](O)CC#N + [H]	96.3
C-O	N#CC[CH]CC#N + [OH]	98.0
O-H	N#CCC([O])CC#N + [H]	109.3
C-C	[C]#N + [CH2]C(O)CC#N	120.8

CN(C)c1ncccc1CN:

bond	radicals formed	bond dissociation enthalpy (kcal/mol)
C-N	[CH3] + C[N]c1ncccc1CN	69.2
C-N	[CH2]c1cccnc1N(C)C + [NH2]	72.4
C-H	CN(C)c1ncccc1[CH]N + [H]	79.5
C-C	CN(C)c1[c]cccn1 + [CH2]N	90.9
C-H	[CH2]N(C)c1ncccc1CN + [H]	91.6
C-N	C[N]C + NCc1[c]nccc1	92.4
N-H	CN(C)c1ncccc1C[NH] + [H]	99.9
C-H	CN(C)c1n[c]ccc1CN + [H]	107.1
C-H	CN(C)c1ncc[c]c1CN + [H]	111.8
C-H	CN(C)c1nc[c]cc1CN + [H]	113.6

Oc1cc(F)ccn1:

bond	radicals formed	bond dissociation enthalpy (kcal/mol)
O-H	[O]c1cc(F)ccn1 + [H]	98.6
C-H	Oc1cc(F)c[c]n1 + [H]	109.0
C-O	[OH] + Fc1c[c]ncc1	115.5
C-H	Oc1cc(F)[c]cn1 + [H]	117.2
C-H	Oc1[c]c(F)ccn1 + [H]	117.5
C-F	Oc1c[c]ccn1 + [F]	126.7

C#Cc1ccc2cccc(Br)c2c1:

bond	radicals formed	bond dissociation enthalpy (kcal/mol)
C-Br	C#Cc1ccc2ccc[c]c2c1 + [Br]	82.2
C-H	C#Cc1ccc2c[c]cc(Br)c2c1 + [H]	113.1
C-H	C#Cc1c[c]c2cccc(Br)c2c1 + [H]	113.4
C-H	C#Cc1ccc2[c]ccc(Br)c2c1 + [H]	113.7
C-H	C#Cc1ccc2cc[c]c(Br)c2c1 + [H]	113.9
C-H	C#Cc1[c]cc2cccc(Br)c2c1 + [H]	114.3
C-H	C#Cc1[c]c2c(Br)cccc2cc1 + [H]	114.5
C-H	[C]#Cc1ccc2cccc(Br)c2c1 + [H]	130.7
C-C	[C]#C + Brc1cccc2cc[c]cc12	139.9

CC(C)CC(=O)N(C)CN:

bond	radicals formed	bond dissociation enthalpy (kcal/mol)
C-N	[CH2]N(C)C(=O)CC(C)C + [NH2]	80.5
C-C	C[CH]C + [CH2]C(=O)N(C)CN	85.0
C-N	C[N]C(=O)CC(C)C + [CH2]N	85.5
C-C	[CH2]C(C)C + CN([C]=O)CN	85.8
C-N	CC(C)CC(=O)[N]CN + [CH3]	88.6
C-C	[CH3] + C[CH]CC(=O)N(C)CN	88.7
C-N	CC(C)C[C]=O + C[N]CN	90.2
C-H	[CH2]N(CN)C(=O)CC(C)C + [H]	91.9
C-H	CC(C)CC(=O)N(C)[CH]N + [H]	92.5
C-H	CC(C)[CH]C(=O)N(C)CN + [H]	94.6
C-H	C[C](C)CC(=O)N(C)CN + [H]	97.5
N-H	CC(C)CC(=O)N(C)C[NH] + [H]	101.4
C-H	[CH2]C(C)CC(=O)N(C)CN + [H]	101.8